Calculated conformers (isolated molecules, atoms numbered as in the SMILES, hydrogens last, from a machine-learned potential, ±0.004 eV):

C[C@@H](CCN(C)C)C(C)(C)C

conformer: shape | relative energy (eV)
1: C1-C2-C3-C4 -69°; C2-C3-C4-N5 -53°; C3-C4-N5-C6 -63°; C1-C2-C8-C9 166° | 0.000
2: C1-C2-C3-C4 -57°; C2-C3-C4-N5 -53°; C3-C4-N5-C6 -65°; C1-C2-C8-C9 57° | 0.003
3: C1-C2-C3-C4 -62°; C2-C3-C4-N5 -162°; C3-C4-N5-C6 -65°; C1-C2-C8-C9 -63° | 0.041
4: C1-C2-C3-C4 -123°; C2-C3-C4-N5 62°; C3-C4-N5-C6 -166°; C1-C2-C8-C9 178° | 0.073
5: C1-C2-C3-C4 -127°; C2-C3-C4-N5 -172°; C3-C4-N5-C6 171°; C1-C2-C8-C9 -59° | 0.083

C[C@@H](CCO)OP(=O)(O)O

1: C1-C2-C3-C4 179°; C2-C3-C4-O5 57°; C3-C4-O5-H19 -91°; C1-C2-O6-P7 121°; C2-O6-P7-O8 55°; hydrogen bond O5-H···O8 1.93 Å | 0.000
2: C1-C2-C3-C4 -168°; C2-C3-C4-O5 -62°; C3-C4-O5-H19 -47°; C1-C2-O6-P7 108°; C2-O6-P7-O8 -56°; hydrogen bond O10-H···O5 1.74 Å | 0.047
3: C1-C2-C3-C4 179°; C2-C3-C4-O5 -81°; C3-C4-O5-H19 -55°; C1-C2-O6-P7 135°; C2-O6-P7-O8 -7°; hydrogen bond O10-H···O5 1.75 Å | 0.063
4: C1-C2-C3-C4 169°; C2-C3-C4-O5 -79°; C3-C4-O5-H19 -37°; C1-C2-O6-P7 -68°; C2-O6-P7-O8 -9°; hydrogen bond O5-H···O8 2.25 Å; hydrogen bond O9-H···O5 1.97 Å | 0.095
5: C1-C2-C3-C4 172°; C2-C3-C4-O5 51°; C3-C4-O5-H19 152°; C1-C2-O6-P7 108°; C2-O6-P7-O8 -41°; hydrogen bond O10-H···O5 1.81 Å | 0.126

C[C@@H](CCS(C)(=O)=O)C(F)(F)F

1: C1-C2-C3-C4 -55°; C2-C3-C4-S5 -65°; C3-C4-S5-C6 -169°; C1-C2-C9-F10 58° | 0.000
2: C1-C2-C3-C4 -58°; C2-C3-C4-S5 -63°; C3-C4-S5-C6 -58°; C1-C2-C9-F10 -62° | 0.010
3: C1-C2-C3-C4 -176°; C2-C3-C4-S5 166°; C3-C4-S5-C6 177°; C1-C2-C9-F10 171° | 0.019
4: C1-C2-C3-C4 -172°; C2-C3-C4-S5 166°; C3-C4-S5-C6 67°; C1-C2-C9-F10 -69° | 0.029
5: C1-C2-C3-C4 59°; C2-C3-C4-S5 -173°; C3-C4-S5-C6 -68°; C1-C2-C9-F10 63° | 0.034

C[C@@H](CCS(C)(=O)=O)N(C)C

1: C1-C2-C3-C4 179°; C2-C3-C4-S5 -180°; C3-C4-S5-C6 178°; C1-C2-N9-C10 70° | 0.000
2: C1-C2-C3-C4 -179°; C2-C3-C4-S5 73°; C3-C4-S5-C6 173°; C1-C2-N9-C10 -48° | 0.009
3: C1-C2-C3-C4 68°; C2-C3-C4-S5 168°; C3-C4-S5-C6 -179°; C1-C2-N9-C10 56° | 0.014
4: C1-C2-C3-C4 68°; C2-C3-C4-S5 157°; C3-C4-S5-C6 63°; C1-C2-N9-C10 57° | 0.028
5: C1-C2-C3-C4 -170°; C2-C3-C4-S5 -96°; C3-C4-S5-C6 98°; C1-C2-N9-C10 -51° | 0.041

C[C@@H](CCS(C)(=O)=O)S(C)(=O)=O

1: C1-C2-C3-C4 -159°; C2-C3-C4-S5 74°; C3-C4-S5-C6 178°; C1-C2-S9-C10 66° | 0.000
2: C1-C2-C3-C4 180°; C2-C3-C4-S5 68°; C3-C4-S5-C6 -129°; C1-C2-S9-C10 51° | 0.038
3: C1-C2-C3-C4 -64°; C2-C3-C4-S5 -61°; C3-C4-S5-C6 -54°; C1-C2-S9-C10 62° | 0.044
4: C1-C2-C3-C4 -168°; C2-C3-C4-S5 -174°; C3-C4-S5-C6 178°; C1-C2-S9-C10 -70° | 0.057
5: C1-C2-C3-C4 -153°; C2-C3-C4-S5 77°; C3-C4-S5-C6 74°; C1-C2-S9-C10 69° | 0.058